**Binding of pairs of molecules (calculated, gas phase, best geometry found, against the relaxed molecules far apart, machine-learned potential, ±0.4 kJ/mol)**

pair: energy gained on contact (kJ/mol), closest contact
- O=NCCCCl with CF: 12.9, H···F 2.60 Å
- C=C(C)BC with C=O: 11.1, H···O 2.64 Å
- C#CC[C@@H](N)F with CC: 8.5, H···H 2.49 Å
- CO[C@@H]1CCN1 with NC=O: 36.6, N···H 2.01 Å
- C#CC#CCC with CC(C)=O: 24.4, H···O 2.59 Å
- N=CCCl with C=O: 19.8, N···H 2.58 Å

17
O=NCCCCl and CF, energy gained on contact 12.9 kJ/mol
O 0.5206 0.9649 -2.3918
N 0.3302 0.7062 -1.2273
C -0.6971 -0.3402 -1.0087
C -0.2107 -1.2876 0.0723
C 1.0159 -2.0815 -0.3272
Cl 0.6754 -3.1710 -1.7052
H -1.5713 0.2041 -0.6476
H -0.9197 -0.8333 -1.9539
H -1.0161 -1.9697 0.3415
H 0.0357 -0.7050 0.9618
H 1.3562 -2.7142 0.4863
H 1.8319 -1.4356 -0.6406
C -0.2193 2.5839 1.6122
F -1.1826 1.5866 1.5257
H 0.1970 2.5723 2.6159
H 0.5495 2.3800 0.8727
H -0.6956 3.5400 1.4139

18
C=C(C)BC and C=O, energy gained on contact 11.1 kJ/mol
C -1.1692 -1.0232 -0.6028
C -0.1218 -0.1767 -0.6287
C 1.1513 -0.5189 0.1006
B -0.2697 1.1371 -1.4373
C 0.8728 2.1854 -1.6163
H -2.0815 -0.7785 -1.1312
H -1.1410 -1.9628 -0.0606
H 1.3900 0.2419 0.8469
H 1.9973 -0.5494 -0.5877
H 1.0812 -1.4833 0.6021
H -1.3199 1.3274 -1.9791
H 1.2286 2.0990 -2.6506
H 1.7342 2.0545 -0.9634
H 0.5059 3.2091 -1.5277
C -0.9663 -1.4271 2.9140
O -0.7896 -2.5412 2.4885
H -1.1189 -1.2402 3.9873
H -0.9834 -0.5530 2.2460

20
C#CC[C@@H](N)F and CC, energy gained on contact 8.5 kJ/mol
C -1.8014 -1.6507 0.9103
C -1.6049 -0.5120 0.5695
C -1.3445 0.8526 0.1198
C -1.4872 1.0043 -1.3862
N -0.7263 0.0467 -2.0864
F -2.8599 0.9220 -1.6901
H -1.9858 -2.6471 1.2269
H -0.3301 1.1368 0.3991
H -2.0353 1.5420 0.6024
H -1.1856 2.0048 -1.6911
H -0.9825 -0.8932 -1.8142
H -0.8280 0.1497 -3.0846
C 1.9598 0.0298 1.6756
C 2.3310 -0.5177 0.3043
H 2.7350 -0.1837 2.4102
H 1.8288 1.1118 1.6486
H 1.0306 -0.4105 2.0356
H 1.5527 -0.3187 -0.4314
H 2.4787 -1.5962 0.3426
H 3.2548 -0.0707 -0.0607